Computed isomers (isolated molecules, 298.15 K)

**C11H13FOSi (±0.01 eV)**

isomer	enthalpy above the lowest of these (eV)
C=C([SiH3])CO/C=C/c1ccc(F)cc1	0.035
C=C([SiH3])CO/C=C\c1ccc(F)cc1	0.000

**C9H14F3NO3 (±0.011 eV)**

isomer	enthalpy above the lowest of these (eV)
C[C@H]1CCO[C@H](C(F)(F)F)[C@H]1[C@H](O)C(N)=O	0.142
C[C@H]1CCO[C@H](C(F)(F)F)[C@H]1[C@@H](O)C(N)=O	0.091
C[C@H]1CCO[C@@H](C(F)(F)F)[C@H]1[C@H](O)C(N)=O	0.062
C[C@H]1CCO[C@H](C(F)(F)F)[C@@H]1[C@H](O)C(N)=O	0.000

**C5H5NO2 (±0.016 eV)**

isomer	enthalpy above the lowest of these (eV)
C#C/C=N/OC(C)=O	3.235
NC(=O)C#CCC=O	1.568
N#CC(=O)CCC=O	0.907
NC(=O)c1ccco1 (2-carbamoylfuran)	0.000

**C10H7FN2O2S (±0.03 eV)**

isomer	enthalpy above the lowest of these (eV)
CC(=O)c1ccc2sc(/C=N/O)nc2c1F	0.507
O=S(=O)(c1ccnc(F)c1)c1ccccn1	0.000

**C8H15NSi (±0.009 eV)**

isomer	enthalpy above the lowest of these (eV)
CN(C)[C@@H]1C=C[C@H]([SiH3])C=C1	0.000
CN(C)[C@@H]1C=C[C@@H]([SiH3])C=C1	0.000

**C5H10FNO (±0.008 eV)**

isomer	enthalpy above the lowest of these (eV)
NC[C@H](CF)[C@H]1CO1	0.007
NC[C@H](CF)[C@@H]1CO1	0.000

**C16H16OS (±0.03 eV)**

isomer	enthalpy above the lowest of these (eV)
Cc1ccc([C@H]2CC[C@H](c3cccs3)C2=O)cc1	0.077
O=C1[C@H](Cc2ccccc2)CC[C@@H]1c1cccs1	0.070
CSCC(=O)c1cccc(Cc2ccccc2)c1	0.000

**C7H11FO2S (±0.009 eV)**

isomer	enthalpy above the lowest of these (eV)
CS(=O)(=O)[C@H]1C[C@H]1/C=C\CF	0.091
CS(=O)(=O)[C@H]1C[C@@H]1/C=C\CF	0.035
CS(=O)(=O)[C@H]1C[C@@H]1/C=C/CF	0.022
CS(=O)(=O)[C@H]1C[C@H]1/C=C/CF	0.000